Vibrations, calculated (gas phase, harmonic)

COc1cccc2nscc12, C8H7NOS

Harmonic vibrations (cm^-1): 93, 157, 196, 210, 246, 298, 342, 459, 472, 479, 537, 599, 625, 630, 733, 762, 783, 812, 856, 863, 869, 894, 979, 1003, 1064, 1124, 1168, 1184, 1212, 1220, 1300, 1330, 1382, 1412, 1464, 1482, 1505, 1518, 1543, 1590, 1667, 3026, 3097, 3162, 3189, 3220, 3224, 3256
Zero-point energy: 3.672 eV
Entropy at 298.15 K (vibrations below 60 cm^-1 counted as 60): 387.7 J/(mol K)
Rotational constants (GHz): 1.779, 0.806, 0.557

COc1ccccc1B(O)O, C7H9BO3

Harmonic vibrations (cm^-1): 60, 89, 117, 183, 226, 265, 290, 349, 361, 420, 517, 522, 532, 556, 600, 665, 700, 709, 766, 772, 814, 871, 972, 1002, 1021, 1060, 1068, 1099, 1123, 1166, 1181, 1184, 1214, 1271, 1301, 1321, 1398, 1424, 1475, 1496, 1506, 1517, 1529, 1626, 1651, 3032, 3104, 3159, 3185, 3195, 3209, 3224, 3787, 3862
Zero-point energy: 4.324 eV
Entropy at 298.15 K (vibrations below 60 cm^-1 counted as 60): 412.0 J/(mol K)
Rotational constants (GHz): 1.385, 1.088, 0.612

COc1ccccc1C#CC[P@@](C)c1nnno1, C12H12N3O2P

Harmonic vibrations (cm^-1): 21, 29, 50, 68, 81, 100, 111, 138, 160, 179, 201, 243, 255, 261, 296, 301, 324, 371, 392, 410, 446, 487, 502, 571, 572, 589, 649, 670, 678, 708, 727, 736, 750, 763, 804, 812, 866, 924, 935, 954, 956, 990, 1001, 1031, 1054, 1058, 1077, 1141, 1179, 1184, 1191, 1216, 1231, 1267, 1282, 1301, 1318, 1329, 1330, 1436, 1449, 1464, 1470, 1473, 1494, 1500, 1510, 1512, 1535, 1624, 1647, 2296, 3025, 3042, 3045, 3091, 3097, 3137, 3147, 3167, 3188, 3198, 3213, 3223
Zero-point energy: 6.091 eV
Entropy at 298.15 K (vibrations below 60 cm^-1 counted as 60): 561.9 J/(mol K)
Rotational constants (GHz): 0.647, 0.271, 0.232